Heats of reaction, computed (gas phase, 298.15 K, from a machine-learned potential, ±0.7 kcal/mol)

| reaction | reaction enthalpy (kcal/mol) |
| --- | --- |
| CC(C)c1ccc(C2CC2)c(S)c1 + chlorine, ClCl → CC(CCl)c1ccc(C2CC2)c(S)c1 + hydrogen chloride, Cl | -28.9 |
| CC(C)c1ccc(C2CC2)c(S)c1 + methane, C → ethane, CC + CCc1ccc(C2CC2)c(S)c1 | 3.8 |
| COC1CCC1C(C)(C)C + hydrogen, [H][H] → COCCCCC(C)(C)C | -28.8 |
| COC1CCC1C(C)(C)C + hydrogen, [H][H] → CCC(COC)C(C)(C)C | -26.3 |
| FC(F)(F)C1C=CC1 + hydrogen bromide, Br → FC(F)(F)C1CC(Br)C1 | -21.8 |
| FC(F)(F)C1C=CC1 + hydrogen, [H][H] → trifluoromethylcyclobutane, FC(F)(F)C1CCC1 | -33.4 |
| O=Cc1cnc(C(=O)O)cn1 + water, O → O=C(O)c1cnc(C(O)O)cn1 | -7.1 |
| O=Cc1cnc(C(=O)O)cn1 + methanol, CO → COC(=O)c1cnc(C=O)cn1 + water, O | -3.4 |
| OC(S)Oc1nnns1 → O=C(S)Oc1nnns1 + hydrogen, [H][H] | 7.1 |
| OC(S)Oc1nnns1 + chlorine, ClCl → OC(S)(Cl)Oc1nnns1 + hydrogen chloride, Cl | -26.9 |
| CS(=O)(=O)COC=CCC#N + bromine, BrBr → CS(=O)(=O)COC(Br)C(Br)CC#N | -27.1 |
| CS(=O)(=O)COC=CCC#N + 1,3-butadiene, C=CC=C → CS(=O)(=O)COC1CC=CCC1CC#N | -41.8 |